Calculated proton affinities of Nc1cscc1C=O (isolated molecules, 298.15 K, ±1.9 kJ/mol):

ion formed	atom	proton affinity (kJ/mol)
[NH3+]c1cscc1C=O	N	890.3
Nc1cscc1C=[OH+]	O	875.0